Computed geometry and vibrations of CC[C@H]1CCC[C@H](Cl)CO1, C8H15ClO (gas phase, Å, at the energy minimum)

Vibrational wavenumbers, cm⁻¹: 64, 90, 123, 161, 229, 232, 250, 290, 339, 354, 384, 404, 448, 553, 576, 746, 767, 810, 852, 896, 920, 936, 952, 1008, 1045, 1061, 1097, 1108, 1126, 1155, 1163, 1190, 1214, 1246, 1269, 1272, 1305, 1322, 1334, 1352, 1378, 1388, 1399, 1404, 1412, 1417, 1429, 1480, 1489, 1496, 1504, 1505, 1507, 1516, 2987, 3014, 3028, 3036, 3039, 3040, 3044, 3070, 3078, 3085, 3092, 3099, 3111, 3112, 3128
Zero-point energy: 6.071 eV
Entropy at 298.15 K (vibrations below 60 cm^-1 counted as 60): 421.8 J/(mol K)
Rotational constants (GHz): 1.941, 0.656, 0.527

25
CC[C@H]1CCC[C@H](Cl)CO1
C -0.006 -0.238 -1.737
H -1.940 3.611 0.537
Cl 1.846 -1.719 -2.954
H -1.706 2.533 -0.839
H 0.736 0.560 -1.845
H 2.183 -0.914 -0.134
C 1.471 -1.734 -0.258
H -0.713 1.989 2.007
H -0.356 -2.413 0.629
C -1.284 2.854 0.112
C -0.238 0.579 0.485
O -0.882 0.042 -0.669
H -2.105 1.223 1.262
H 0.706 1.034 0.160
C 0.715 -1.567 -1.566
H -0.834 -0.669 2.126
C 0.518 -1.836 0.936
C 0.059 -0.501 1.520
H -0.318 3.321 -0.086
H 1.001 -2.410 1.727
H -0.608 -0.270 -2.644
H 0.006 -2.385 -1.677
H 2.057 -2.649 -0.335
C -1.131 1.668 1.050
H 0.824 -0.107 2.194